Computed positions (Å) and forces (meV/Å, ±9), a distorted molecule. Atoms in the order of the SMILES, hydrogens last

C#C/C=C/CCC#C

Energy above the relaxed shape: 5309 meV

atom x y z Fx Fy Fz
C1 -0.218 -1.645 3.516 -3957 -11370 11171
C2 -0.036 -0.838 2.786 1921 7430 -6198
C3 0.292 0.127 1.966 2131 3821 -10205
C4 0.380 -0.129 0.439 823 2511 4775
C5 0.864 1.045 -0.548 -4309 -8144 -2659
C6 -0.400 1.268 -1.769 5805 -4965 1111
C7 -0.624 -0.208 -2.273 505 2293 -1733
C8 -0.679 -1.158 -3.049 2796 11633 9894
H9 -0.677 -2.258 4.313 949 515 -1194
H10 0.660 1.161 2.139 -719 -934 781
H11 0.348 -1.171 0.160 -345 46 -468
H12 0.905 1.831 -0.011 876 5726 3345
H13 1.736 0.642 -1.023 513 508 -423
H14 -1.179 1.585 -1.239 -3171 1575 1692
H15 0.219 1.984 -2.287 -905 -118 -1385
H16 -0.877 -1.803 -3.596 -2913 -10525 -8505

Bond to hydrogen, length, relaxed length, force on H away from its neighbour:
C1–H9 1.105 1.061 -1541
C3–H10 1.111 1.084 -986
C4–H11 1.079 1.083 87
C5–H12 0.953 1.090 6646
C5–H13 1.072 1.092 414
C6–H14 0.994 1.091 3889
C6–H15 1.079 1.091 67
C8–H16 0.869 1.061 13836